Calculated conformers (isolated molecules, atoms numbered as in the SMILES, hydrogens last, ±0.4 kJ/mol)

**C=CC[C@H]1C[C@H](C(=O)N[C@H]2CCON2)[C@H](S(N)(=O)=O)C1**

conformer	shape	ΔE (kJ/mol)
1	C1-C2-C3-C4 -118°; C2-C3-C4-C5 65°; C5-C6-C7-O8 142°; C6-C7-N9-C10 -169°; C7-N9-C10-C11 -63°; hydrogen bond N9-H···O19 2.10 Å; hydrogen bond N14-H···O8 2.23 Å	0.00
2	C1-C2-C3-C4 -109°; C2-C3-C4-C5 -54°; C5-C6-C7-O8 -49°; C6-C7-N9-C10 169°; C7-N9-C10-C11 73°; hydrogen bond N17-H···O8 1.93 Å	0.07
3	C1-C2-C3-C4 -119°; C2-C3-C4-C5 174°; C5-C6-C7-O8 -33°; C6-C7-N9-C10 151°; C7-N9-C10-C11 122°	0.90
4	C1-C2-C3-C4 4°; C2-C3-C4-C5 68°; C5-C6-C7-O8 -31°; C6-C7-N9-C10 164°; C7-N9-C10-C11 75°; hydrogen bond N17-H···O8 2.04 Å	2.17
5	C1-C2-C3-C4 111°; C2-C3-C4-C5 -62°; C5-C6-C7-O8 -51°; C6-C7-N9-C10 170°; C7-N9-C10-C11 73°; hydrogen bond N17-H···O8 2.00 Å	2.32

**C=CC[C@H]1C[C@H](C(=O)N[C@@H]2CCON2)[C@H](S(N)(=O)=O)C1**

conformer	shape	ΔE (kJ/mol)
1	C1-C2-C3-C4 -120°; C2-C3-C4-C5 62°; C5-C6-C7-O8 -55°; C6-C7-N9-C10 176°; C7-N9-C10-C11 -71°; hydrogen bond N17-H···O8 1.90 Å	0.00
2	C1-C2-C3-C4 -120°; C2-C3-C4-C5 62°; C5-C6-C7-O8 -43°; C6-C7-N9-C10 176°; C7-N9-C10-C11 -68°; hydrogen bond N17-H···O8 1.96 Å	0.93
3	C1-C2-C3-C4 -111°; C2-C3-C4-C5 -64°; C5-C6-C7-O8 -25°; C6-C7-N9-C10 171°; C7-N9-C10-C11 62°; hydrogen bond N9-H···O18 2.16 Å; hydrogen bond N14-H···O8 2.26 Å	2.82
4	C1-C2-C3-C4 -111°; C2-C3-C4-C5 -64°; C5-C6-C7-O8 -25°; C6-C7-N9-C10 176°; C7-N9-C10-C11 -72°	9.38

**C=CC[C@H]1C[C@H](S(N)(=O)=O)[C@@H](C(=O)N[C@H]2CCON2)C1**

conformer	shape	ΔE (kJ/mol)
1	C1-C2-C3-C4 -116°; C2-C3-C4-C5 -178°; C5-C6-S7-N8 68°; C6-S7-N8-H30 -126°; C6-C11-C12-O13 102°; hydrogen bond N14-H···O9 2.03 Å; hydrogen bond N19-H···O13 2.29 Å	0.00
2	C1-C2-C3-C4 118°; C2-C3-C4-C5 177°; C5-C6-S7-N8 69°; C6-S7-N8-H30 112°; C6-C11-C12-O13 107°; hydrogen bond N14-H···O9 2.12 Å	4.74
3	C1-C2-C3-C4 -116°; C2-C3-C4-C5 -180°; C5-C6-S7-N8 -55°; C6-S7-N8-H30 113°; C6-C11-C12-O13 108°; hydrogen bond N14-H···O9 2.03 Å	7.44
4	C1-C2-C3-C4 -8°; C2-C3-C4-C5 172°; C5-C6-S7-N8 -177°; C6-S7-N8-H30 -106°; C6-C11-C12-O13 105°	9.58
5	C1-C2-C3-C4 117°; C2-C3-C4-C5 63°; C5-C6-S7-N8 69°; C6-S7-N8-H30 -122°; C6-C11-C12-O13 103°; hydrogen bond N14-H···O9 2.03 Å	16.09

**CN(C)c1nnccc1OC(=O)[C@]1(C)[C@H](F)C[C@H](S(N)(=O)=O)[C@H]1N**

conformer	shape	ΔE (kJ/mol)
1	C1-N2-C4-N5 -120°; C8-C9-O10-C11 -96°; C9-O10-C11-O12 2°; O10-C11-C13-C14 69°; C17-C18-S19-N20 66°	0.00
2	C1-N2-C4-N5 -121°; C8-C9-O10-C11 4°; C9-O10-C11-O12 8°; O10-C11-C13-C14 -146°; C17-C18-S19-N20 -55°	7.14
3	C1-N2-C4-N5 -122°; C8-C9-O10-C11 -95°; C9-O10-C11-O12 0°; O10-C11-C13-C14 28°; C17-C18-S19-N20 -54°	9.14
4	C1-N2-C4-N5 118°; C8-C9-O10-C11 89°; C9-O10-C11-O12 -1°; O10-C11-C13-C14 179°; C17-C18-S19-N20 70°	9.43
5	C1-N2-C4-N5 115°; C8-C9-O10-C11 102°; C9-O10-C11-O12 -5°; O10-C11-C13-C14 62°; C17-C18-S19-N20 -50°	15.24

**CN(C)c1nnccc1OC(=O)[C@]1(C)[C@@H](F)C[C@H](S(N)(=O)=O)[C@H]1N**

conformer	shape	ΔE (kJ/mol)
1	C1-N2-C4-N5 -121°; C8-C9-O10-C11 -58°; C9-O10-C11-O12 6°; O10-C11-C13-C14 -72°; C17-C18-S19-N20 -58°	0.00
2	C1-N2-C4-N5 -115°; C8-C9-O10-C11 -92°; C9-O10-C11-O12 12°; O10-C11-C13-C14 -7°; C17-C18-S19-N20 -55°	8.33
3	C1-N2-C4-N5 -16°; C8-C9-O10-C11 101°; C9-O10-C11-O12 -11°; O10-C11-C13-C14 169°; C17-C18-S19-N20 67°	8.50
4	C1-N2-C4-N5 -12°; C8-C9-O10-C11 99°; C9-O10-C11-O12 -11°; O10-C11-C13-C14 128°; C17-C18-S19-N20 -176°	12.32
5	C1-N2-C4-N5 118°; C8-C9-O10-C11 101°; C9-O10-C11-O12 -9°; O10-C11-C13-C14 70°; C17-C18-S19-N20 -174°	14.46

**CN(C)c1nnccc1OC(=O)[C@]1(C)[C@@H](F)C[C@H](S(N)(=O)=O)[C@@H]1N**

conformer	shape	ΔE (kJ/mol)
1	C1-N2-C4-N5 10°; C8-C9-O10-C11 51°; C9-O10-C11-O12 7°; O10-C11-C13-C14 -60°; C17-C18-S19-N20 167°; hydrogen bond N20-H···N24 2.25 Å	0.00
2	C1-N2-C4-N5 -115°; C8-C9-O10-C11 -96°; C9-O10-C11-O12 7°; O10-C11-C13-C14 -45°; C17-C18-S19-N20 -51°; hydrogen bond N20-H···N24 2.19 Å; hydrogen bond N24-H···O22 2.25 Å	5.09
3	C1-N2-C4-N5 -118°; C8-C9-O10-C11 -57°; C9-O10-C11-O12 11°; O10-C11-C13-C14 -70°; C17-C18-S19-N20 65°; hydrogen bond N24-H···O22 2.17 Å	6.65
4	C1-N2-C4-N5 14°; C8-C9-O10-C11 -94°; C9-O10-C11-O12 7°; O10-C11-C13-C14 -45°; C17-C18-S19-N20 -49°; hydrogen bond N24-H···O22 2.21 Å	7.75
5	C1-N2-C4-N5 123°; C8-C9-O10-C11 91°; C9-O10-C11-O12 2°; O10-C11-C13-C14 -25°; C17-C18-S19-N20 71°	10.65